**Bonds broken and formed, computed (isolated molecules, 298.15 K, bond dissociation enthalpies in kcal/mol, machine-learned potential, ±0.5 kcal/mol)**

COC(O)(Cl)CF + N (ammonia) -> NO (hydroxylamine) + COC(Cl)CF
Broken: O-C in COC(O)(Cl)CF 99.6, N-H in N (ammonia) 107.2
Formed: O-N in NO (hydroxylamine) 63.6, C-H in COC(Cl)CF 96.1
ΔH = 206.8 - 159.7 = 47.1 kcal/mol

COC(O)CC(=O)O + CCl (chloromethane) -> CO (methanol) + COC(O)CC(=O)Cl
Broken: O-C in COC(O)CC(=O)O 110.7, C-Cl in CCl (chloromethane) 83.6
Formed: O-C in CO (methanol) 91.8, C-Cl in COC(O)CC(=O)Cl 83.1
ΔH = 194.3 - 174.9 = 19.4 kcal/mol

COC(O)CC(F)(F)F + [H][H] (hydrogen) -> COC(C)O + FC(F)F (fluoroform)
Broken: C-C in COC(O)CC(F)(F)F 100.2, H-H in [H][H] (hydrogen) 104.1
Formed: C-H in COC(C)O 103.2, C-H in FC(F)F (fluoroform) 106.6
ΔH = 204.3 - 209.8 = -5.5 kcal/mol